Electron affinities of radicals (calculated, isolated molecules, 298.15 K, machine-learned potential, ±0.5 kcal/mol)

radical,anion,electron affinity (kcal/mol)
Cc1ccc(-c2cc(C[NH])no2)cc1,Cc1ccc(-c2cc(C[NH-])no2)cc1,28.4
C#CCC(=NC)NC([CH2])=O,C#CCC(=NC)NC([CH2-])=O,49.3
[CH2]C(=O)Oc1cccnc1SC,[CH2-]C(=O)Oc1cccnc1SC,55.1
CSc1ccc2c(c1)[N]C=C2C1CC1,CSc1ccc2c(C3CC3)c[n-]c2c1,55.5
O=C1C[C]1c1ccc([N+](=O)[O-])cc1,O=C1C[C-]1c1ccc([N+](=O)[O-])cc1,68.8
COC(=O)C1=CC(OC)=N[N]1,COC(=O)c1cc(OC)n[n-]1,69.9
C#CCC([N]C(C)=O)=NC,C#CCC(=NC)[N-]C(C)=O,71.1
CP(C)COB([O])O,CP(C)COB([O-])O,80.5
[C]#CCC(=NC)NC(C)=O,[C-]#CCC(=NC)NC(C)=O,83.5